## Tautomeric equilibria (computed, isolated molecules, 298.15 K, ±1.4 to 3 kJ/mol)

tautomer A	tautomer B	ΔH (A to B) (kJ/mol)	ΔG (A to B) (kJ/mol)	B at equilibrium (%)
CCC=C(O)N(C)COC(F)(F)F	CCCC(=O)N(C)COC(F)(F)F	-92.9	-96.1	>99
OC(=C1CCN1)c1ccccc1	O=C(c1ccccc1)C1CCN1	-40.9	-40.0	>99
N=C(O)c1cc(Cc2ccccc2)on1	NC(=O)c1cc(Cc2ccccc2)on1	-59.4	-61.9	>99
C#CCC(O)=CNC(=C)O	C#CCC(=O)CNC(C)=O	-138.1	-142.4	>99
C#CC=C(O)CN=C(C)O	C#CCC(=O)CNC(C)=O	-71.5	-75.3	>99
C#CCC(=O)CNC(=C)O	C#CCC(=O)CNC(C)=O	-104.3	-110.0	>99
C#CCC(O)=CNC(C)=O	C#CCC(=O)CNC(C)=O	-29.9	-35.6	>99
COC(O)=CNC(=O)c1cccc(C=O)c1	COC(=O)CNC(=O)c1cccc(C=O)c1	-102.7	-103.0	>99
COC(=O)CN=C(O)c1cccc(C=O)c1	COC(=O)CNC(=O)c1cccc(C=O)c1	-50.5	-55.0	>99
COC(O)=CN=C(O)c1cccc(C=O)c1	COC(=O)CNC(=O)c1cccc(C=O)c1	-138.6	-138.7	>99
[C-]#[N+]CC=C(O)O	[C-]#[N+]CCC(=O)O	-105.2	-104.7	>99
C=C1N=CC(c2ccccc2)=CN1	Cc1ncc(-c2ccccc2)cn1	-102.0	-104.2	>99